# Acidities (calculated, gas phase, 298.15 K, from a machine-learned potential, ±2 kJ/mol)

## CC(C)c1cc(C#N)n[nH]1

ion formed	atom	deprotonation enthalpy (kJ/mol)
CC(C)c1cc(C#N)n[n-]1	N	1402

## CC(C)c1cc(C(=O)O)[nH]n1

ion formed	atom	deprotonation enthalpy (kJ/mol)
CC(C)c1cc(C(=O)[O-])[nH]n1	O	1393
CC(C)c1cc(C(=O)O)[n-]n1	N	1436

## CC(C)c1cc(C(=O)O)n[nH]1

ion formed	atom	deprotonation enthalpy (kJ/mol)
CC(C)c1cc(C(=O)O)n[n-]1	N	1396
CC(C)c1cc(C(=O)[O-])n[nH]1	O	1452

## CC(C)c1cc(C(C)(C)C)[nH]n1

ion formed	atom	deprotonation enthalpy (kJ/mol)
CC(C)c1cc(C(C)(C)C)[n-]n1	N	1474